# Reaction energies, calculated (gas phase, 298.15 K, ±0.7 kcal/mol)

reaction: type, ΔH (kcal/mol), ΔG (kcal/mol)
CCC1CCCC(C(C)C)C1 + C -> CC + CC1CCCC(C(C)C)C1: exchange of groups with methane, 2.1, 1.5
CCC1CCCC(C(N)=O)C1 + C -> CC + CC1CCCC(C(N)=O)C1: exchange of groups with methane, 2.1, 1.4